**Isomers of C6H10FNO2, calculated (gas phase, 298.15 K, from a machine-learned potential, ±0.009 eV)**

isomer	relative enthalpy (eV)
N[C@H]1CCCO[C@]1(F)C=O	0.000
N[C@H]1CCCO[C@@]1(F)C=O	0.018